## Isomers of C17H24O3S, calculated (isolated molecules, 298.15 K, machine-learned potential, ±1.3 kJ/mol)

isomer: enthalpy above the lowest of these (kJ/mol)
- CO[C@@H]1CC[C@@H](C(=O)O)[C@@H](S)[C@@H]1CCCc1ccccc1: 0.0
- CO[C@@H]1CC[C@H](C(=O)O)[C@@H](S)[C@@H]1CCCc1ccccc1: 0.0
- CO[C@@H]1CC[C@@H](C(=O)O)[C@@H](S)[C@H]1CCCc1ccccc1: 0.7
- CO[C@@H]1CC[C@@H](C(=O)O)[C@H](S)[C@@H]1CCCc1ccccc1: 3.3